# Heats of reaction, computed (gas phase, 298.15 K, from a machine-learned potential, ±0.7 kcal/mol)

reaction: heat of reaction (kcal/mol), Gibbs energy of reaction (kcal/mol)
CC(C)c1nc(C2CC2)co1 + C → CCC + Cc1nc(C2CC2)co1: 6.1, 3.8
CC(C)c1nc(C2CC2)co1 + ClCl → CC(CCl)c1nc(C2CC2)co1 + Cl: -28.1, -27.7
CC(C)c1nc(C2CC2)co1 + O[N+](=O)[O-] → CC(C)c1nc(C2CC2)c([N+](=O)[O-])o1 + O: -25.8, -24.4
CC(C)c1nc(C2CC2)co1 + C → CC + CCc1nc(C2CC2)co1: 4.3, 3.1
CC(C)c1nc(F)co1 + ClCl → CC(C)c1nc(F)c(Cl)o1 + Cl: -24.1, -23.7
CC(C)c1nc(F)co1 + ClCl → CC(CCl)c1nc(F)co1 + Cl: -27.9, -27.4
CC(C)c1nc(F)co1 + O[N+](=O)[O-] → CC(C)c1nc(F)c([N+](=O)[O-])o1 + O: -21.5, -20.3
CC(C)c1nc(F)co1 + ClCl → CC(C)(Cl)c1nc(F)co1 + Cl: -29.7, -28.6
CC(C)c1nc(N(C)C)co1 + O[N+](=O)[O-] → CC(C)c1nc(N(C)C)c([N+](=O)[O-])o1 + O: -25.0, -23.8
CC(C)c1nc(N(C)C)co1 + C → CC + CCc1nc(N(C)C)co1: 4.2, 3.0
CC(C)c1nc(N(C)C)co1 + ClCl → CN(C)c1coc(C(C)(C)Cl)n1 + Cl: -30.2, -29.1
CC(C)c1nc(N(C)C)co1 + ClCl → CC(C)c1nc(N(C)C)c(Cl)o1 + Cl: -23.7, -23.2
CC(C)c1nc(N)co1 + ClCl → CC(CCl)c1nc(N)co1 + Cl: -28.2, -27.7
CC(C)c1nc(N)co1 + C → CC + CCc1nc(N)co1: 4.0, 2.9
CC(C)c1nc(N)co1 + ClCl → CC(C)(Cl)c1nc(N)co1 + Cl: -30.3, -29.3
CC(C)c1nc(N)co1 + O[N+](=O)[O-] → CC(C)c1nc(N)c([N+](=O)[O-])o1 + O: -31.5, -29.8
CCc1coc(-c2ccccc2)n1 + ClCl → CC(Cl)c1coc(-c2ccccc2)n1 + Cl: -29.8, -28.9
CCc1coc(-c2ccccc2)n1 + O[N+](=O)[O-] → CCc1coc(-c2ccccc2[N+](=O)[O-])n1 + O: -23.6, -21.9
CCc1coc(-c2ccccc2)n1 + ClCl → CCc1coc(-c2ccccc2Cl)n1 + Cl: -24.9, -24.2
CCc1coc(-c2ccccc2)n1 + ClCl → ClCCc1coc(-c2ccccc2)n1 + Cl: -28.7, -27.8
CCc1coc(C(=O)O)n1 + CO → CCc1coc(C(=O)OC)n1 + O: -4.2, -3.2
CCc1coc(C(=O)O)n1 + ClCl → CC(Cl)c1coc(C(=O)O)n1 + Cl: -28.7, -27.8
CCc1coc(C(=O)O)n1 + O[N+](=O)[O-] → CCc1nc(C(=O)O)oc1[N+](=O)[O-] + O: -20.9, -19.5
CCc1coc(C(=O)O)n1 + ClCl → O=C(O)c1nc(CCCl)co1 + Cl: -28.1, -27.3
CCc1coc(C(C)C)n1 + ClCl → CC(C)c1nc(C(C)Cl)co1 + Cl: -29.7, -28.8
CCc1coc(C(C)C)n1 + C → CCC + CCc1coc(C)n1: 3.9, 1.7
CCc1coc(C(C)C)n1 + O[N+](=O)[O-] → CCc1nc(C(C)C)oc1[N+](=O)[O-] + O: -25.2, -23.7
CCc1coc(C(C)C)n1 + ClCl → CC(C)c1nc(CCCl)co1 + Cl: -28.9, -28.1
CCc1coc(C)n1 + ClCl → Cc1nc(C(C)Cl)co1 + Cl: -29.9, -29.1
CCc1coc(C)n1 + ClCl → CCc1nc(C)oc1Cl + Cl: -26.2, -25.8
CCc1coc(C)n1 + O[N+](=O)[O-] → CCc1nc(C)oc1[N+](=O)[O-] + O: -25.0, -23.6
CCc1coc(C)n1 + ClCl → Cc1nc(CCCl)co1 + Cl: -28.9, -28.2